Computed conformers of CN(Cc1ccc(F)cc1)C(=O)CCN (isolated molecules, atoms numbered as in the SMILES, hydrogens last, ±0.1 kcal/mol)

| conformer | shape | energy above the lowest (kcal/mol) |
| --- | --- | --- |
| 1 | C1-N2-C3-C4 75°; N2-C3-C4-C5 -108°; C1-N2-C11-O12 -171°; N2-C11-C13-C14 171°; C11-C13-C14-N15 -65° | 0.00 |
| 2 | C1-N2-C3-C4 -79°; N2-C3-C4-C5 165°; C1-N2-C11-O12 -4°; N2-C11-C13-C14 -179°; C11-C13-C14-N15 -69°; hydrogen bond N15-H···O12 2.29 Å | 0.71 |
| 3 | C1-N2-C3-C4 -70°; N2-C3-C4-C5 -74°; C1-N2-C11-O12 167°; N2-C11-C13-C14 -178°; C11-C13-C14-N15 66° | 0.89 |
| 4 | C1-N2-C3-C4 -71°; N2-C3-C4-C5 104°; C1-N2-C11-O12 169°; N2-C11-C13-C14 -178°; C11-C13-C14-N15 177° | 2.06 |
| 5 | C1-N2-C3-C4 -70°; N2-C3-C4-C5 104°; C1-N2-C11-O12 167°; N2-C11-C13-C14 -179°; C11-C13-C14-N15 -178° | 2.10 |